Relaxed molecules: calculated positions (Å); atoms in the order of the SMILES, hydrogens last

N#Cc1ccc([C@H]2C[C@H]2[C@@H]2CO2)cc1

25
N#Cc1ccc([C@H]2C[C@H]2[C@@H]2CO2)cc1
N 2.037 -3.599 3.772
C 1.438 -2.915 3.055
C 0.696 -2.066 2.169
C 0.758 -2.272 0.789
C 0.044 -1.444 -0.063
C -0.737 -0.403 0.444
C -1.523 0.463 -0.480
C -1.477 1.959 -0.360
C -0.831 1.284 -1.541
C 0.648 1.266 -1.631
C 1.344 1.737 -2.827
O 1.206 0.335 -2.569
C -0.788 -0.206 1.824
C -0.080 -1.029 2.688
H 1.370 -3.071 0.395
H 0.110 -1.585 -1.132
H -2.474 0.044 -0.782
H -2.383 2.520 -0.523
H -0.811 2.369 0.387
H -1.337 1.357 -2.494
H 1.182 1.302 -0.687
H 0.760 2.105 -3.662
H 2.354 2.118 -2.748
H -1.386 0.603 2.222
H -0.120 -0.874 3.756

C#CC[C@H]1C[C@@H]1NC(C)=O

21
C#CC[C@H]1C[C@@H]1NC(C)=O
C 1.137 -3.255 -1.722
C 0.400 -2.834 -0.866
C -0.471 -2.301 0.179
C 0.009 -0.986 0.755
C 1.465 -0.641 0.867
C 0.590 0.061 -0.133
N 0.228 1.419 0.121
C -1.037 1.869 -0.121
C -1.236 3.355 0.046
O -1.941 1.123 -0.451
H 1.770 -3.641 -2.482
H -1.473 -2.157 -0.229
H -0.548 -3.040 0.979
H -0.628 -0.599 1.538
H 1.781 -0.084 1.736
H 2.184 -1.343 0.471
H 0.724 -0.207 -1.173
H 0.955 2.093 0.275
H -2.211 3.528 0.492
H -1.230 3.819 -0.940
H -0.465 3.819 0.656

C=C(C)CC(=O)Cc1ccncc1

26
C=C(C)CC(=O)Cc1ccncc1
C 0.476 -1.911 -1.925
C 0.144 -0.618 -1.903
C -1.275 -0.150 -1.774
C 1.189 0.462 -2.004
C 1.313 1.262 -0.720
O 1.166 2.463 -0.695
C 1.617 0.488 0.556
C 0.360 0.294 1.367
C -0.347 1.386 1.865
C -1.513 1.160 2.584
N -2.012 -0.053 2.838
C -1.324 -1.092 2.361
C -0.150 -0.973 1.627
H 1.506 -2.225 -2.032
H -0.277 -2.683 -1.850
H -1.557 0.450 -2.640
H -1.960 -0.991 -1.691
H -1.399 0.483 -0.893
H 2.163 0.012 -2.210
H 0.950 1.167 -2.800
H 2.058 -0.479 0.323
H 2.332 1.083 1.124
H 0.000 2.394 1.682
H -2.076 1.997 2.977
H -1.736 -2.071 2.573
H 0.351 -1.857 1.256

C=CCCC(=O)NCN

21
C=CCCC(=O)NCN
C -1.871 3.067 -1.815
C -1.101 2.753 -0.773
C -0.126 1.621 -0.752
C -0.476 0.593 0.325
C 0.592 -0.474 0.419
O 1.775 -0.196 0.542
N 0.166 -1.759 0.358
C 1.119 -2.859 0.465
N 1.725 -3.047 1.759
H -2.562 3.896 -1.779
H -1.818 2.501 -2.736
H -1.178 3.340 0.137
H -0.102 1.136 -1.730
H 0.880 1.987 -0.546
H -1.457 0.157 0.129
H -0.522 1.089 1.298
H -0.818 -1.947 0.297
H 0.595 -3.766 0.174
H 1.916 -2.672 -0.250
H 2.239 -2.214 2.009
H 1.021 -3.204 2.468